Isomers of C8H17NOS, calculated (isolated molecules, 298.15 K, ±0.02 eV):

isomer,relative enthalpy (eV)
CSCC(=O)NCC(C)(C)C,0.000
CN[C@@H]1[C@@H](CCCO)[C@H]1SC,2.093